Bonds broken and formed (computed, isolated molecules, 298.15 K, bond dissociation enthalpies in kJ/mol, from a machine-learned potential, ±2 kJ/mol)

COOCc1ccc(C(F)(F)F)cc1 + S (hydrogen sulfide) -> FC(F)(F)c1ccc(CS)cc1 + COO (methyl hydroperoxide)
Broken: C-O in COOCc1ccc(C(F)(F)F)cc1 235.3, S-H in S (hydrogen sulfide) 380.5
Formed: C-S in FC(F)(F)c1ccc(CS)cc1 259.7, O-H in COO (methyl hydroperoxide) 357.1
ΔH = 615.8 - 616.8 = -1.0 kJ/mol

COOCc1ccc(F)cc1 + S (hydrogen sulfide) -> Fc1ccc(CS)cc1 + COO (methyl hydroperoxide)
Broken: C-O in COOCc1ccc(F)cc1 237.4, S-H in S (hydrogen sulfide) 380.5
Formed: C-S in Fc1ccc(CS)cc1 260.8, O-H in COO (methyl hydroperoxide) 357.1
ΔH = 617.9 - 617.9 = -0.0 kJ/mol

C#CCCOP(=O)(O)O + Br (hydrogen bromide) -> O=P(O)(O)OCBr + C#CC (propyne)
Broken: C-C in C#CCCOP(=O)(O)O 335.6, Br-H in Br (hydrogen bromide) 364.7
Formed: C-Br in O=P(O)(O)OCBr 290.9, C-H in C#CC (propyne) 382.9
ΔH = 700.3 - 673.8 = 26.5 kJ/mol

CC(=O)CCOP(=O)(O)O + ClCl (chlorine) -> Cl (hydrogen chloride) + CC(=O)CC(Cl)OP(=O)(O)O
Broken: H-C in CC(=O)CCOP(=O)(O)O 411.7, Cl-Cl in ClCl (chlorine) 242.0
Formed: H-Cl in Cl (hydrogen chloride) 431.1, C-Cl in CC(=O)CC(Cl)OP(=O)(O)O 343.4
ΔH = 653.7 - 774.5 = -120.8 kJ/mol